**Calculated bond lengths and angles (gas phase, atoms numbered as in the SMILES, hydrogens last)**

O=S(=O)(CCc1ccccc1)NCC(F)(F)F

bond,length (Å)
O1=S2,1.429
S2=O3,1.427
S2-C4,1.780
C4-C5,1.528
C5-C6,1.506
C6:C7,1.396
C7:C8,1.392
C8:C9,1.391
C9:C10,1.391
C10:C11,1.390
S2-N12,1.628
N12-C13,1.437
C13-C14,1.512
C14-F15,1.335
C14-F16,1.339
C14-F17,1.337
C11:C6,1.395
C4-H18,1.089
C4-H19,1.090
C5-H20,1.088
C5-H21,1.091
C7-H22,1.082
C8-H23,1.081
C9-H24,1.081
C10-H25,1.081
C11-H26,1.083
N12-H27,1.009
C13-H28,1.089
C13-H29,1.087

angle,value (degrees)
O1-S2-O3,121.8
O1-S2-C4,107.1
O1-S2-N12,106.0
O3-S2-C4,106.8
O3-S2-N12,106.7
C4-S2-N12,107.8
S2-C4-C5,113.8
C4-C5-C6,114.2
C5-C6-C7,120.6
C5-C6-C11,120.6
C7-C6-C11,118.8
C6-C7-C8,120.6
C7-C8-C9,120.1
C8-C9-C10,119.6

O=S(=O)(CCc1ccccc1)NCO

bond,length (Å)
O1=S2,1.427
S2=O3,1.429
S2-C4,1.782
C4-C5,1.529
C5-C6,1.505
C6:C7,1.395
C7:C8,1.393
C8:C9,1.390
C9:C10,1.393
C10:C11,1.391
S2-N12,1.634
N12-C13,1.443
C13-O14,1.412
C11:C6,1.396
C4-H15,1.089
C4-H16,1.090
C5-H17,1.089
C5-H18,1.091
C7-H19,1.082
C8-H20,1.081
C9-H21,1.081
C10-H22,1.081
C11-H23,1.083
N12-H24,1.011
C13-H25,1.090
C13-H26,1.085
O14-H27,0.962

angle,value (degrees)
O1-S2-O3,122.0
O1-S2-C4,106.5
O1-S2-N12,106.4
O3-S2-C4,107.2
O3-S2-N12,105.7
C4-S2-N12,108.4
S2-C4-C5,114.2
C4-C5-C6,113.6
C5-C6-C7,120.9
C5-C6-C11,120.4
C7-C6-C11,118.7
C6-C7-C8,120.7
C7-C8-C9,120.2
C8-C9-C10,119.6

O=S(=O)(CCc1ccccc1)NCS

bond,length (Å)
O1=S2,1.427
S2=O3,1.428
S2-C4,1.783
C4-C5,1.527
C5-C6,1.506
C6:C7,1.396
C7:C8,1.391
C8:C9,1.392
C9:C10,1.391
C10:C11,1.392
S2-N12,1.632
N12-C13,1.457
C13-S14,1.801
C11:C6,1.395
C4-H15,1.090
C4-H16,1.091
C5-H17,1.089
C5-H18,1.092
C7-H19,1.084
C8-H20,1.081
C9-H21,1.081
C10-H22,1.081
C11-H23,1.082
N12-H24,1.012
C13-H25,1.091
C13-H26,1.087
S14-H27,1.340

angle,value (degrees)
O1-S2-O3,122.2
O1-S2-C4,106.2
O1-S2-N12,106.5
O3-S2-C4,107.2
O3-S2-N12,106.2
C4-S2-N12,107.9
S2-C4-C5,114.2
C4-C5-C6,113.6
C5-C6-C7,120.5
C5-C6-C11,120.8
C7-C6-C11,118.7
C6-C7-C8,120.8
C7-C8-C9,120.1
C8-C9-C10,119.6